Proton affinities of CN(C)CNC(=O)c1cccc(C(C)(C)C)c1, calculated (gas phase, 298.15 K, ±0.03 eV)

{"ion_formed": "C[NH+](C)CNC(=O)c1cccc(C(C)(C)C)c1", "atom": "N", "proton_affinity_ev": 10.248}
{"ion_formed": "CN(C)CNC(=[OH+])c1cccc(C(C)(C)C)c1", "atom": "O", "proton_affinity_ev": 10.021}